Electron affinities of radicals (calculated, gas phase, 298.15 K, from a machine-learned potential, ±0.02 eV)

{"radical": "O=C(O)C(=O)[CH]c1ccco1", "anion": "O=C(O)C(=O)[CH-]c1ccco1", "electron_affinity_ev": 2.698}
{"radical": "[C]#CCC(=O)C=CCBr", "anion": "[C-]#CCC(=O)C=CCBr", "electron_affinity_ev": 3.446}
{"radical": "C#C[CH]C(=O)C=CCBr", "anion": "C#C[CH-]C(=O)C=CCBr", "electron_affinity_ev": 2.488}
{"radical": "[C]#CCC(=O)C=CCC(=O)O", "anion": "[C-]#CCC(=O)C=CCC(=O)O", "electron_affinity_ev": 3.643}
{"radical": "C#C[CH]C(=O)C=CCC(=O)O", "anion": "C#C[CH-]C(=O)C=CCC(=O)O", "electron_affinity_ev": 3.165}
{"radical": "C#CCC(=O)C=C[CH]C(=O)O", "anion": "C#CCC(=O)C=C[CH-]C(=O)O", "electron_affinity_ev": 2.704}
{"radical": "C#CCC(=O)C=CCC([O])=O", "anion": "C#CCC(=O)C=CCC(=O)[O-]", "electron_affinity_ev": 3.951}
{"radical": "[C]#CCC(=O)C=CCC(C)=O", "anion": "[C-]#CCC(=O)C=CCC(C)=O", "electron_affinity_ev": 3.521}
{"radical": "C#C[CH]C(=O)C=CCC(C)=O", "anion": "C#C[CH-]C(=O)C=CCC(C)=O", "electron_affinity_ev": 2.477}
{"radical": "C#CCC(=O)C=C[CH]C(C)=O", "anion": "C#CCC(=O)C=C[CH-]C(C)=O", "electron_affinity_ev": 2.667}
{"radical": "C#CCC(=O)C=CCC([CH2])=O", "anion": "C#CCC(=O)C=CCC([CH2-])=O", "electron_affinity_ev": 2.395}
{"radical": "[C]#CCC(=O)C=CCC(F)(F)F", "anion": "[C-]#CCC(=O)C=CCC(F)(F)F", "electron_affinity_ev": 3.463}
{"radical": "C#C[CH]C(=O)C=CCC(F)(F)F", "anion": "C#C[CH-]C(=O)C=CCC(F)(F)F", "electron_affinity_ev": 2.516}
{"radical": "[C]#CCC(=O)C=CCC1CC1", "anion": "[C-]#CCC(=O)C=CCC1CC1", "electron_affinity_ev": 3.333}
{"radical": "C#C[CH]C(=O)C=CCC1CC1", "anion": "C#C[CH-]C(=O)C=CCC1CC1", "electron_affinity_ev": 2.160}
{"radical": "[C]#CCC(=O)C=CCC=O", "anion": "[C-]#CCC(=O)C=CCC=O", "electron_affinity_ev": 3.411}
{"radical": "C#C[CH]C(=O)C=CCC=O", "anion": "C#C[CH-]C(=O)C=CCC=O", "electron_affinity_ev": 2.558}
{"radical": "C#CCC(=O)C=C[CH]C=O", "anion": "C#CCC(=O)C=C[CH-]C=O", "electron_affinity_ev": 2.733}
{"radical": "[C]#CCC(=O)C=CCCC", "anion": "[C-]#CCC(=O)C=CCCC", "electron_affinity_ev": 3.312}
{"radical": "C#C[CH]C(=O)C=CCCC", "anion": "C#C[CH-]C(=O)C=CCCC", "electron_affinity_ev": 2.235}
{"radical": "[C]#CCC(=O)C=CCCc1ccccc1", "anion": "[C-]#CCC(=O)C=CCCc1ccccc1", "electron_affinity_ev": 3.475}
{"radical": "C#C[CH]C(=O)C=CCCc1ccccc1", "anion": "C#C[CH-]C(=O)C=CCCc1ccccc1", "electron_affinity_ev": 2.283}
{"radical": "[C]#CCC(=O)C=CCN", "anion": "[C-]#CCC(=O)C=CCN", "electron_affinity_ev": 3.345}
{"radical": "C#C[CH]C(=O)C=CCN", "anion": "C#C[CH-]C(=O)C=CCN", "electron_affinity_ev": 2.355}
{"radical": "[C]#CCC(=O)C=CCOC", "anion": "[C-]#CCC(=O)C=CCOC", "electron_affinity_ev": 3.355}
{"radical": "C#C[CH]C(=O)C=CCOC", "anion": "C#C[CH-]C(=O)C=CCOC", "electron_affinity_ev": 2.308}
{"radical": "[C]#CCC(=O)C=CCS", "anion": "[C-]#CCC(=O)C=CCS", "electron_affinity_ev": 3.378}
{"radical": "C#C[CH]C(=O)C=CCS", "anion": "C#C[CH-]C(=O)C=CCS", "electron_affinity_ev": 2.470}
{"radical": "C#CCC(=O)C=CC[S]", "anion": "C#CCC(=O)C=CC[S-]", "electron_affinity_ev": 2.650}